## Bonds broken and formed, computed (gas phase, 298.15 K, bond dissociation enthalpies in kcal/mol, ±0.6 kcal/mol)

C#CC1CC(N(C)C)CCC1=O + hydrogen sulfide (S) → C#CC1CC(S)CCC1=O + dimethylamine (CNC): ΔH 0.1 kcal/mol
  broken: C-N in C#CC1CC(N(C)C)CCC1=O 77.8, S-H in hydrogen sulfide (S) 90.9
  formed: C-S in C#CC1CC(S)CCC1=O 74.8, N-H in dimethylamine (CNC) 93.8

C#CC1CCC(=O)C(C#N)C1 + hydrogen bromide (Br) → C#CC1CCC(=O)C(Br)C1 + hydrogen cyanide (C#N): ΔH 8.6 kcal/mol
  broken: C-C in C#CC1CCC(=O)C(C#N)C1 109.1, Br-H in hydrogen bromide (Br) 87.2
  formed: C-Br in C#CC1CCC(=O)C(Br)C1 61.4, C-H in hydrogen cyanide (C#N) 126.3